# Conformers of CC(C)(C)C1CCCCCC1, calculated (isolated molecules, atoms numbered as in the SMILES, hydrogens last, machine-learned potential, ±0.1 kcal/mol)

conformer,shape,energy above the lowest (kcal/mol)
1,C1-C2-C5-C6 -66°,0.00
2,C1-C2-C5-C6 -54°,0.68
3,C1-C2-C5-C6 -73°,3.06
4,C1-C2-C5-C6 33°,5.03